## Enthalpies of isomers of C7H16OSi (calculated, isolated molecules, 298.15 K, ±0.19 kcal/mol)

isomer,relative enthalpy (kcal/mol)
CO[C@H]1CC[C@H]([SiH3])CC1,0.0
CO[C@H]1CC[C@@H]([SiH3])CC1,0.2